**Conformers, computed (isolated molecules, atoms numbered as in the SMILES, hydrogens last, ±0.1 kcal/mol)**

**O=S(=O)(N/C=N/O)c1nnno1**

conformer: shape | ΔE (kcal/mol)
1: O1-S2-N4-C5 -172°; S2-N4-C5-N6 -157°; C5-N6-O7-H15 -179°; O1-S2-C8-N9 -106° | 0.00
2: O1-S2-N4-C5 -172°; S2-N4-C5-N6 11°; C5-N6-O7-H15 179°; O1-S2-C8-N9 70° | 2.42
3: O1-S2-N4-C5 -52°; S2-N4-C5-N6 -17°; C5-N6-O7-H15 -179°; O1-S2-C8-N9 -25° | 3.33

**NC(=O)[C@H]1NC(=O)NC1=O**

1: H11-N1-C2-O3 -7°; N1-C2-C4-N5 -166°; hydrogen bond N1-H···O10 2.17 Å | 0.00
2: H11-N1-C2-O3 -172°; N1-C2-C4-N5 -26° | 5.28